Proton affinities (calculated, isolated molecules, 298.15 K, ±2 kJ/mol)

**CN(C)c1cccc(C(=O)NCC(F)(F)F)c1**

ion formed: atom | proton affinity (kJ/mol)
C[NH+](C)c1cccc(C(=O)NCC(F)(F)F)c1: N | 929.0
CN(C)c1cccc(C(=[OH+])NCC(F)(F)F)c1: O | 903.1

**CC(=O)N1CCOC(C=O)C1**

CC(=[OH+])N1CCOC(C=O)C1: O | 902.1
CC(=O)N1CC[OH+]C(C=O)C1: O | 812.0

**O=C(O)c1cccc(O)n1**

O=C(O)c1cccc(O)[nH+]1: N | 903.0
OC(=[OH+])c1cccc(O)n1: O | 844.0
O=C(O)c1cccc([OH2+])n1: O | 710.8